## Isomers (computed, isolated molecules, 298.15 K)

### C9H8FNO2 (±0.2 kcal/mol)

isomer: enthalpy above the lowest of these (kcal/mol)
O=[N+]([O-])c1ccc(C/C=C\F)cc1: 0.0
O=[N+]([O-])c1ccc(C/C=C/F)cc1: 0.6

### C6H8BrF3O (±0.2 kcal/mol)

FC(F)(F)O[C@@H]1CC[C@@H](Br)C1: 0.0
FC(F)(F)O[C@@H]1CC[C@H](Br)C1: 1.0

### C16H26N2O4S (±0.3 kcal/mol)

CO[C@@H](C[C@H]1CCCNC1)[C@@H](CS(C)(=O)=O)c1ccncc1O: 0.0
CO[C@@H](C[C@@H]1CCCNC1)[C@@H](CS(C)(=O)=O)c1ccncc1O: 3.4
CO[C@@H](C[C@@H]1CCCNC1)[C@H](CS(C)(=O)=O)c1ccncc1O: 4.8
CO[C@@H](C[C@H]1CCCNC1)[C@H](CS(C)(=O)=O)c1ccncc1O: 5.2

### C5H3F3N4 (±0.5 kcal/mol)

N#CCc1n[nH]c(C(F)(F)F)n1: 0.0
C#CNc1cnn(C(F)(F)F)n1: 60.1